# Computed reaction enthalpies from bond strengths (isolated molecules, 298.15 K, bond dissociation enthalpies in kJ/mol, machine-learned potential, ±2 kJ/mol)

COC(=O)CCCCOC(C)=O + CCl → CCCCOC(C)=O + COC(=O)CCl; broken C-C in COC(=O)CCCCOC(C)=O 363.2, C-Cl in CCl 349.7; formed C-C in CCCCOC(C)=O 375.5, C-Cl in COC(=O)CCl 318.9; ΔH 712.9 - 694.4 = 18.5 kJ/mol